Bonds broken and formed, calculated (gas phase, 298.15 K, bond dissociation enthalpies in kcal/mol, ±0.5 kcal/mol):

N#CCCC(=O)O + methane (C) -> COC(=O)CCC#N + hydrogen ([H][H]); broken O-H in N#CCCC(=O)O 111.5, C-H in methane (C) 104.7; formed O-C in COC(=O)CCC#N 89.8, H-H in hydrogen ([H][H]) 104.1; ΔH 216.2 - 193.9 = 22.3 kcal/mol